Deprotonation enthalpies of OCCC=NCF (computed, isolated molecules, 298.15 K, ±1.8 kJ/mol)

ion formed	atom	deprotonation enthalpy (kJ/mol)
[O-]CCC=NCF	O	1552